**Conformers, computed (isolated molecules, atoms numbered as in the SMILES, hydrogens last, machine-learned potential, ±0.1 kcal/mol)**

**C1C[C@H]2CN[C@@H]3CCNC[C@]23C1**

conformer: shape | ΔE (kcal/mol)
1: N5 on C6 equatorial; C12 on C11 equatorial; C3 on C11 axial | 0.00
2: N5 on C6 equatorial; C12 on C11 equatorial; C3 on C11 axial | 1.97
3: differs in other angles | 3.30
4: differs in other angles | 4.26

**C1C[C@H]2CN[C@@H]3CCNC[C@@]23C1**

1: N5 on C6 equatorial; C12 on C11 axial; C3 on C11 equatorial | 0.00
2: differs in other angles | 2.19

**C1C[C@H]2CN[C@H]3CCOC[C@]23N1**

1: N5 on C6 equatorial; N12 on C11 axial; C3 on C11 equatorial | 0.00
2: differs in other angles | 1.73
3: N5 on C6 equatorial; N12 on C11 axial; C3 on C11 equatorial | 1.84
4: differs in other angles | 2.59
5: differs in other angles | 5.75